## Calculated enthalpies of isomers (isolated molecules, 298.15 K)

### C8H11F3O2 (±0.01 eV)

isomer: enthalpy above the lowest of these (eV)
OCC/C=C\[C@@H]1C[C@@H]1OC(F)(F)F: 0.000
OCC/C=C/[C@@H]1C[C@@H]1OC(F)(F)F: 0.008
OCC/C=C/[C@@H]1C[C@H]1OC(F)(F)F: 0.029
OCC/C=C\[C@@H]1C[C@H]1OC(F)(F)F: 0.063

### C5H9NO (±0.007 eV)

NC[C@@H]1C[C@H]1C=O: 0.000
NC[C@@H]1C[C@@H]1C=O: 0.036

### C11H12O2 (±0.01 eV)

COc1ccc([C@@H]2C[C@H]2C=O)cc1: 0.000
COc1ccc([C@@H]2C[C@@H]2C=O)cc1: 0.042

### C9H11N3O (±0.02 eV)

N=C(CC(N)=O)c1ccc(N)cc1: 0.000
C=Cc1cc(NC(C)=O)nc(C)n1: 0.160
CC(=O)Nc1cnc(C2CC2)cn1: 0.998
COc1nc2c[nH]cc2cc1CN: 1.110
O=C(c1nccnn1)C1CCCC1: 2.151
C#C[C@@H]1CCC[C@@H](C(=O)N=[N+]=[N-])C1: 3.426

### C9H10O2 (±0.02 eV)

CC#CC[C@@H](O)c1ccco1: 0.000
C#C[C@@H]1C[C@@H](C2CC2)OC1=O: 0.040

### C7H13NO3S (±0.01 eV)

CS(=O)(=O)[C@@H]1CCC(=O)[C@H](N)C1: 0.000
CS(=O)(=O)[C@@H]1CCC(=O)[C@@H](N)C1: 0.005

### C8H6N2O3 (±0.02 eV)

C=Cc1nc(C=O)cc(C(=O)O)n1: 0.000
CC(=O)Nc1cc(C#N)c(C=O)o1: 0.361
Cc1ccc2nnoc2c1C(=O)O: 0.659
COC(=O)c1occ2nnccc12: 1.722
C#Cc1cc(OC)c(C(=O)O)nn1: 2.557
Nc1ccc2cc([N+](=O)[O-])oc2c1: 2.724

### C10H13BrClN (±0.02 eV)

Nc1ccc(CC[C@@H](Br)CCl)cc1: 0.000
Nc1ccc([C@@H](Br)CCCCl)cc1: 0.016